Reaction enthalpies from bond strengths (computed, gas phase, 298.15 K, bond dissociation enthalpies in kJ/mol, from a machine-learned potential, ±3 kJ/mol):

CS(=O)(=O)CNC(=O)C(CO)C[N+](=O)[O-] + hydrogen bromide (Br) -> O=[N+]([O-])CBr + CS(=O)(=O)CNC(=O)CCO: ΔH 52.7 kJ/mol
  broken: C-C in CS(=O)(=O)CNC(=O)C(CO)C[N+](=O)[O-] 361.9, Br-H in hydrogen bromide (Br) 364.7
  formed: C-Br in O=[N+]([O-])CBr 265.3, C-H in CS(=O)(=O)CNC(=O)CCO 408.6

CC(=O)OC(C)c1ccc(C#N)cc1 + water (O) -> N#Cc1ccc(O)cc1 + ethyl acetate (CCOC(C)=O): ΔH 42.0 kJ/mol
  broken: C-C in CC(=O)OC(C)c1ccc(C#N)cc1 425.6, O-H in water (O) 496.4
  formed: C-O in N#Cc1ccc(O)cc1 470.7, C-H in ethyl acetate (CCOC(C)=O) 409.3